Reaction enthalpies from bond strengths (calculated, isolated molecules, 298.15 K, bond dissociation enthalpies in kJ/mol, from a machine-learned potential, ±1.8 kJ/mol)

CC#CCCC + O -> CCCC#CCO + [H][H]; broken C-H in CC#CCCC 379.3, O-H in O 496.4; formed C-O in CCCC#CCO 337.1, H-H in [H][H] 435.4; ΔH 875.7 - 772.5 = 103.2 kJ/mol